**Calculated bond strengths (isolated molecules, 298.15 K, machine-learned potential, ±0.6 kcal/mol)**

**Nc1cc2cccc(-c3ccccc3)c2[nH]1**

{"bond": "N-H", "radicals_formed": "[NH]c1cc2cccc(-c3ccccc3)c2[nH]1 + [H]", "bond_dissociation_enthalpy_kcal_per_mol": 79.7}
{"bond": "N-H", "radicals_formed": "NC1=Cc2cccc(-c3ccccc3)c2[N]1 + [H]", "bond_dissociation_enthalpy_kcal_per_mol": 83.9}
{"bond": "C-N", "radicals_formed": "[NH2] + [c]1cc2cccc(-c3ccccc3)c2[nH]1", "bond_dissociation_enthalpy_kcal_per_mol": 109.7}
{"bond": "C-H", "radicals_formed": "Nc1cc2cccc(-c3[c]cccc3)c2[nH]1 + [H]", "bond_dissociation_enthalpy_kcal_per_mol": 111.5}
{"bond": "C-H", "radicals_formed": "Nc1cc2cccc(-c3c[c]ccc3)c2[nH]1 + [H]", "bond_dissociation_enthalpy_kcal_per_mol": 112.4}
{"bond": "C-H", "radicals_formed": "Nc1cc2c[c]cc(-c3ccccc3)c2[nH]1 + [H]", "bond_dissociation_enthalpy_kcal_per_mol": 112.8}
{"bond": "C-H", "radicals_formed": "Nc1cc2cccc(-c3cc[c]cc3)c2[nH]1 + [H]", "bond_dissociation_enthalpy_kcal_per_mol": 112.9}
{"bond": "C-H", "radicals_formed": "Nc1cc2[c]ccc(-c3ccccc3)c2[nH]1 + [H]", "bond_dissociation_enthalpy_kcal_per_mol": 113.2}
{"bond": "C-H", "radicals_formed": "Nc1cc2cc[c]c(-c3ccccc3)c2[nH]1 + [H]", "bond_dissociation_enthalpy_kcal_per_mol": 113.2}
{"bond": "C-C", "radicals_formed": "Nc1cc2ccc[c]c2[nH]1 + [c]1ccccc1", "bond_dissociation_enthalpy_kcal_per_mol": 119.6}
{"bond": "C-H", "radicals_formed": "Nc1[c]c2cccc(-c3ccccc3)c2[nH]1 + [H]", "bond_dissociation_enthalpy_kcal_per_mol": 120.2}

**Nc1cc2cccc(C(=O)O)c2[nH]1**

{"bond": "N-H", "radicals_formed": "[NH]c1cc2cccc(C(=O)O)c2[nH]1 + [H]", "bond_dissociation_enthalpy_kcal_per_mol": 81.4}
{"bond": "N-H", "radicals_formed": "NC1=Cc2cccc(C(=O)O)c2[N]1 + [H]", "bond_dissociation_enthalpy_kcal_per_mol": 91.1}
{"bond": "C-O", "radicals_formed": "Nc1cc2cccc([C]=O)c2[nH]1 + [OH]", "bond_dissociation_enthalpy_kcal_per_mol": 110.2}
{"bond": "C-N", "radicals_formed": "[NH2] + O=C(O)c1cccc2c[c][nH]c12", "bond_dissociation_enthalpy_kcal_per_mol": 110.4}
{"bond": "O-H", "radicals_formed": "Nc1cc2cccc(C([O])=O)c2[nH]1 + [H]", "bond_dissociation_enthalpy_kcal_per_mol": 111.1}
{"bond": "C-C", "radicals_formed": "Nc1cc2ccc[c]c2[nH]1 + O=[C]O", "bond_dissociation_enthalpy_kcal_per_mol": 112.9}
{"bond": "C-H", "radicals_formed": "Nc1cc2[c]ccc(C(=O)O)c2[nH]1 + [H]", "bond_dissociation_enthalpy_kcal_per_mol": 112.9}
{"bond": "C-H", "radicals_formed": "Nc1cc2c[c]cc(C(=O)O)c2[nH]1 + [H]", "bond_dissociation_enthalpy_kcal_per_mol": 113.2}
{"bond": "C-H", "radicals_formed": "Nc1cc2cc[c]c(C(=O)O)c2[nH]1 + [H]", "bond_dissociation_enthalpy_kcal_per_mol": 114.3}
{"bond": "C-H", "radicals_formed": "Nc1[c]c2cccc(C(=O)O)c2[nH]1 + [H]", "bond_dissociation_enthalpy_kcal_per_mol": 120.7}

**Nc1cc2cccc(C(F)(F)F)c2[nH]1**

{"bond": "N-H", "radicals_formed": "[NH]c1cc2cccc(C(F)(F)F)c2[nH]1 + [H]", "bond_dissociation_enthalpy_kcal_per_mol": 81.1}
{"bond": "N-H", "radicals_formed": "NC1=Cc2cccc(C(F)(F)F)c2[N]1 + [H]", "bond_dissociation_enthalpy_kcal_per_mol": 86.7}
{"bond": "C-N", "radicals_formed": "[NH2] + FC(F)(F)c1cccc2c[c][nH]c12", "bond_dissociation_enthalpy_kcal_per_mol": 110.0}
{"bond": "C-C", "radicals_formed": "Nc1cc2ccc[c]c2[nH]1 + F[C](F)F", "bond_dissociation_enthalpy_kcal_per_mol": 112.4}
{"bond": "C-H", "radicals_formed": "Nc1cc2[c]ccc(C(F)(F)F)c2[nH]1 + [H]", "bond_dissociation_enthalpy_kcal_per_mol": 113.3}
{"bond": "C-H", "radicals_formed": "Nc1cc2c[c]cc(C(F)(F)F)c2[nH]1 + [H]", "bond_dissociation_enthalpy_kcal_per_mol": 113.5}
{"bond": "C-H", "radicals_formed": "Nc1cc2cc[c]c(C(F)(F)F)c2[nH]1 + [H]", "bond_dissociation_enthalpy_kcal_per_mol": 114.3}
{"bond": "C-F", "radicals_formed": "Nc1cc2cccc([C](F)F)c2[nH]1 + [F]", "bond_dissociation_enthalpy_kcal_per_mol": 119.2}
{"bond": "C-H", "radicals_formed": "Nc1[c]c2cccc(C(F)(F)F)c2[nH]1 + [H]", "bond_dissociation_enthalpy_kcal_per_mol": 120.0}

**Nc1cc2cccc(C3CC3)c2[nH]1**

{"bond": "N-H", "radicals_formed": "[NH]c1cc2cccc(C3CC3)c2[nH]1 + [H]", "bond_dissociation_enthalpy_kcal_per_mol": 79.4}
{"bond": "N-H", "radicals_formed": "NC1=Cc2cccc(C3CC3)c2[N]1 + [H]", "bond_dissociation_enthalpy_kcal_per_mol": 82.7}
{"bond": "C-H", "radicals_formed": "Nc1cc2cccc([C]3CC3)c2[nH]1 + [H]", "bond_dissociation_enthalpy_kcal_per_mol": 96.5}
{"bond": "C-H", "radicals_formed": "Nc1cc2cccc(C3[CH]C3)c2[nH]1 + [H]", "bond_dissociation_enthalpy_kcal_per_mol": 108.8}
{"bond": "C-N", "radicals_formed": "[NH2] + [c]1cc2cccc(C3CC3)c2[nH]1", "bond_dissociation_enthalpy_kcal_per_mol": 109.6}
{"bond": "C-H", "radicals_formed": "Nc1cc2c[c]cc(C3CC3)c2[nH]1 + [H]", "bond_dissociation_enthalpy_kcal_per_mol": 112.7}
{"bond": "C-H", "radicals_formed": "Nc1cc2[c]ccc(C3CC3)c2[nH]1 + [H]", "bond_dissociation_enthalpy_kcal_per_mol": 113.1}
{"bond": "C-H", "radicals_formed": "Nc1cc2cc[c]c(C3CC3)c2[nH]1 + [H]", "bond_dissociation_enthalpy_kcal_per_mol": 113.3}
{"bond": "C-C", "radicals_formed": "Nc1cc2ccc[c]c2[nH]1 + [CH]1CC1", "bond_dissociation_enthalpy_kcal_per_mol": 113.8}
{"bond": "C-H", "radicals_formed": "Nc1[c]c2cccc(C3CC3)c2[nH]1 + [H]", "bond_dissociation_enthalpy_kcal_per_mol": 120.0}

**Nc1cc2cccc(CO)c2[nH]1**

{"bond": "N-H", "radicals_formed": "[NH]c1cc2cccc(CO)c2[nH]1 + [H]", "bond_dissociation_enthalpy_kcal_per_mol": 80.6}
{"bond": "N-H", "radicals_formed": "NC1=Cc2cccc(CO)c2[N]1 + [H]", "bond_dissociation_enthalpy_kcal_per_mol": 82.8}
{"bond": "C-O", "radicals_formed": "[CH2]c1cccc2cc(N)[nH]c12 + [OH]", "bond_dissociation_enthalpy_kcal_per_mol": 83.4}
{"bond": "C-H", "radicals_formed": "Nc1cc2cccc([CH]O)c2[nH]1 + [H]", "bond_dissociation_enthalpy_kcal_per_mol": 84.3}
{"bond": "C-C", "radicals_formed": "Nc1cc2ccc[c]c2[nH]1 + [CH2]O", "bond_dissociation_enthalpy_kcal_per_mol": 103.1}
{"bond": "O-H", "radicals_formed": "Nc1cc2cccc(C[O])c2[nH]1 + [H]", "bond_dissociation_enthalpy_kcal_per_mol": 105.2}
{"bond": "C-N", "radicals_formed": "[NH2] + OCc1cccc2c[c][nH]c12", "bond_dissociation_enthalpy_kcal_per_mol": 109.9}
{"bond": "C-H", "radicals_formed": "Nc1cc2c[c]cc(CO)c2[nH]1 + [H]", "bond_dissociation_enthalpy_kcal_per_mol": 112.9}
{"bond": "C-H", "radicals_formed": "Nc1cc2[c]ccc(CO)c2[nH]1 + [H]", "bond_dissociation_enthalpy_kcal_per_mol": 113.0}
{"bond": "C-H", "radicals_formed": "Nc1cc2cc[c]c(CO)c2[nH]1 + [H]", "bond_dissociation_enthalpy_kcal_per_mol": 113.2}
{"bond": "C-H", "radicals_formed": "Nc1[c]c2cccc(CO)c2[nH]1 + [H]", "bond_dissociation_enthalpy_kcal_per_mol": 120.2}

**Nc1cc2cccc(Cl)c2[nH]1**

{"bond": "N-H", "radicals_formed": "[NH]c1cc2cccc(Cl)c2[nH]1 + [H]", "bond_dissociation_enthalpy_kcal_per_mol": 80.6}
{"bond": "N-H", "radicals_formed": "NC1=Cc2cccc(Cl)c2[N]1 + [H]", "bond_dissociation_enthalpy_kcal_per_mol": 85.2}
{"bond": "C-Cl", "radicals_formed": "Nc1cc2ccc[c]c2[nH]1 + [Cl]", "bond_dissociation_enthalpy_kcal_per_mol": 98.9}
{"bond": "C-N", "radicals_formed": "[NH2] + Clc1cccc2c[c][nH]c12", "bond_dissociation_enthalpy_kcal_per_mol": 110.2}
{"bond": "C-H", "radicals_formed": "Nc1cc2c[c]cc(Cl)c2[nH]1 + [H]", "bond_dissociation_enthalpy_kcal_per_mol": 113.0}
{"bond": "C-H", "radicals_formed": "Nc1cc2[c]ccc(Cl)c2[nH]1 + [H]", "bond_dissociation_enthalpy_kcal_per_mol": 113.6}
{"bond": "C-H", "radicals_formed": "Nc1cc2cc[c]c(Cl)c2[nH]1 + [H]", "bond_dissociation_enthalpy_kcal_per_mol": 114.8}
{"bond": "C-H", "radicals_formed": "Nc1[c]c2cccc(Cl)c2[nH]1 + [H]", "bond_dissociation_enthalpy_kcal_per_mol": 120.4}

**Nc1cc2cccc(F)c2[nH]1**

{"bond": "N-H", "radicals_formed": "[NH]c1cc2cccc(F)c2[nH]1 + [H]", "bond_dissociation_enthalpy_kcal_per_mol": 80.6}
{"bond": "N-H", "radicals_formed": "NC1=Cc2cccc(F)c2[N]1 + [H]", "bond_dissociation_enthalpy_kcal_per_mol": 84.4}
{"bond": "C-N", "radicals_formed": "[NH2] + Fc1cccc2c[c][nH]c12", "bond_dissociation_enthalpy_kcal_per_mol": 110.1}
{"bond": "C-H", "radicals_formed": "Nc1cc2c[c]cc(F)c2[nH]1 + [H]", "bond_dissociation_enthalpy_kcal_per_mol": 113.1}
{"bond": "C-H", "radicals_formed": "Nc1cc2[c]ccc(F)c2[nH]1 + [H]", "bond_dissociation_enthalpy_kcal_per_mol": 113.9}
{"bond": "C-H", "radicals_formed": "Nc1cc2cc[c]c(F)c2[nH]1 + [H]", "bond_dissociation_enthalpy_kcal_per_mol": 115.4}
{"bond": "C-H", "radicals_formed": "Nc1[c]c2cccc(F)c2[nH]1 + [H]", "bond_dissociation_enthalpy_kcal_per_mol": 120.4}
{"bond": "C-F", "radicals_formed": "Nc1cc2ccc[c]c2[nH]1 + [F]", "bond_dissociation_enthalpy_kcal_per_mol": 126.2}

**Nc1cc2cccc(N)c2[nH]1**

{"bond": "N-H", "radicals_formed": "[NH]c1cc2cccc(N)c2[nH]1 + [H]", "bond_dissociation_enthalpy_kcal_per_mol": 79.1}
{"bond": "N-H", "radicals_formed": "NC1=Cc2cccc(N)c2[N]1 + [H]", "bond_dissociation_enthalpy_kcal_per_mol": 79.6}
{"bond": "N-H", "radicals_formed": "[NH]c1cccc2cc(N)[nH]c12 + [H]", "bond_dissociation_enthalpy_kcal_per_mol": 83.9}
{"bond": "C-N", "radicals_formed": "Nc1cc2ccc[c]c2[nH]1 + [NH2]", "bond_dissociation_enthalpy_kcal_per_mol": 103.1}
{"bond": "C-N", "radicals_formed": "[NH2] + Nc1cccc2c[c][nH]c12", "bond_dissociation_enthalpy_kcal_per_mol": 109.0}
{"bond": "C-H", "radicals_formed": "Nc1cc2c[c]cc(N)c2[nH]1 + [H]", "bond_dissociation_enthalpy_kcal_per_mol": 112.7}
{"bond": "C-H", "radicals_formed": "Nc1cc2[c]ccc(N)c2[nH]1 + [H]", "bond_dissociation_enthalpy_kcal_per_mol": 113.1}
{"bond": "C-H", "radicals_formed": "Nc1cc2cc[c]c(N)c2[nH]1 + [H]", "bond_dissociation_enthalpy_kcal_per_mol": 113.6}
{"bond": "C-H", "radicals_formed": "Nc1[c]c2cccc(N)c2[nH]1 + [H]", "bond_dissociation_enthalpy_kcal_per_mol": 119.3}